## Enthalpies of homolysis of CC(=O)NCC(=O)NCOC(C)=O (calculated, gas phase, 298.15 K, ±2 kJ/mol)

bond	radicals formed	enthalpy of homolysis (kJ/mol)
C-C	methyl radical, [CH3] + CC(=O)OCNC(=O)CN[C]=O	373.3
C-N	acetyl radical, C[C]=O + CC(=O)OCNC(=O)C[NH]	401.0
C-N	CC([NH])=O + [CH2]C(=O)NCOC(C)=O	389.1
C-C	[CH2]NC(C)=O + CC(=O)OCN[C]=O	347.9
C-N	CC(=O)NC[C]=O + CC(=O)OC[NH]	423.2
C-N	CC(=O)NCC([NH])=O + [CH2]OC(C)=O	419.6
C-O	[CH2]NC(=O)CNC(C)=O + CC([O])=O	353.7
C-O	CC(=O)NCC(=O)NC[O] + acetyl radical, C[C]=O	417.5
C-C	CC(=O)NCC(=O)NCO[C]=O + methyl radical, [CH3]	392.3
C-H	[CH2]C(=O)NCC(=O)NCOC(C)=O + hydrogen atom, [H]	412.1
N-H	CC(=O)[N]CC(=O)NCOC(C)=O + hydrogen atom, [H]	455.4
C-H	CC(=O)N[CH]C(=O)NCOC(C)=O + hydrogen atom, [H]	351.7
N-H	CC(=O)NCC(=O)[N]COC(C)=O + hydrogen atom, [H]	460.4
C-H	CC(=O)NCC(=O)N[CH]OC(C)=O + hydrogen atom, [H]	412.2
C-H	[CH2]C(=O)OCNC(=O)CNC(C)=O + hydrogen atom, [H]	412.2